Relaxed molecules, calculated positions (Å). Atoms in no particular order

22
C8H12OSi
C -0.395 0.885 0.406
H 0.906 -3.901 1.354
H 3.502 -1.058 -0.513
H -1.709 3.291 0.208
H -3.376 -0.902 0.686
H 0.543 0.498 0.828
H -0.729 2.802 2.357
C 0.255 -0.311 -1.536
O -0.332 0.880 -1.017
Si -0.544 2.707 0.895
H 0.688 3.423 0.512
H -1.497 -0.123 2.013
H -0.181 -1.191 -1.060
C 2.427 -1.152 -0.594
H 0.003 -0.322 -2.596
H 2.278 0.499 -1.865
H -2.632 -0.142 -0.833
C 1.826 -2.215 0.145
C -2.574 -0.343 0.228
C 1.739 -0.291 -1.359
C 1.341 -3.112 0.792
C -1.537 0.083 0.948

SMILES: C#C/C=C\CO[C@@H]([SiH3])C=C

13
C3H8O2
C -0.393 -0.906 -0.034
O -0.188 0.401 -0.544
H -0.061 -1.768 -1.977
H 0.523 2.757 0.033
H 0.879 1.637 1.376
H 0.206 -2.871 -0.623
O -0.894 1.287 0.365
H -0.434 2.835 1.535
H -1.462 -1.118 -0.004
H 0.003 -0.966 0.983
C 0.092 2.175 0.848
H 1.397 -1.618 -0.990
C 0.333 -1.846 -0.966

SMILES: CCOOC

22
C9H10O3
H 2.618 -1.833 0.202
C 2.235 -3.409 1.713
H -2.881 3.826 0.832
O 1.102 -0.309 -1.123
O -1.047 -0.720 -0.581
H -0.267 -2.437 1.006
C -0.860 3.694 -0.109
C -2.114 3.338 0.260
O -2.424 2.105 -0.216
H 2.909 -3.007 2.470
C 0.575 -1.980 0.506
H 2.778 -4.202 1.196
H 0.622 2.498 -1.325
H -0.797 0.254 -2.389
C -1.429 0.317 -1.508
H -0.363 4.617 0.132
H 1.371 -3.845 2.209
H -2.460 0.091 -1.764
C 0.283 -0.920 -0.478
C 1.835 -2.345 0.750
C -1.332 1.666 -0.910
C -0.348 2.599 -0.874

SMILES: C/C=C/C(=O)OCc1ccco1

22
C9H12O
C 2.951 0.046 -0.626
H -0.883 -0.818 -1.724
C -2.722 -0.196 -0.780
C -1.229 -0.087 -0.988
H 3.576 0.260 -1.481
H 0.681 -0.719 2.393
H 3.142 -0.648 2.677
O -0.601 -0.335 0.262
H -2.950 -1.195 -0.406
H 4.602 -0.155 0.730
C 0.756 -0.269 0.307
C 3.529 -0.189 0.612
H -3.035 1.863 -0.195
H -2.806 0.758 1.157
H -0.961 0.914 -1.342
C -3.258 0.862 0.174
H 1.142 0.193 -1.765
C 1.566 0.007 -0.791
C 1.332 -0.505 1.557
C 2.707 -0.464 1.704
H -3.201 -0.102 -1.757
H -4.338 0.778 0.283

SMILES: CCCOc1ccccc1

19
C4H11N3O
C 0.767 1.346 0.737
C -0.584 -1.536 -1.014
H 0.170 -2.265 -0.748
H -1.429 1.121 -1.075
H 1.585 1.458 1.451
H -1.988 1.031 0.611
H -2.638 -0.084 -0.579
H -1.534 -2.050 -1.150
O 0.934 -2.229 1.257
C 0.421 -0.117 0.687
N -0.728 -0.546 0.046
H 1.941 1.401 -0.925
H 1.207 2.817 -0.617
H 1.639 -2.613 1.783
H -0.080 1.919 1.112
N 1.293 -0.864 1.273
C -1.739 0.447 -0.272
N 1.071 1.815 -0.616
H -0.310 -1.053 -1.958

SMILES: CN(C)/C(CN)=N\O

31
C13H16O2
H -0.130 -2.479 -1.917
C 0.064 -1.441 -1.640
C 2.060 1.908 2.548
H 0.006 -0.776 2.340
C -2.399 0.193 0.706
O -2.683 -2.476 -1.420
C 0.460 0.169 2.070
H 1.772 -1.948 -0.394
H 1.777 -0.283 -0.970
C 1.652 2.588 1.407
H 1.770 0.163 3.764
C -0.255 -0.571 -2.850
O -3.148 -0.761 -0.059
C -1.030 0.281 0.029
H 2.111 3.530 1.142
C 1.459 0.697 2.878
H 2.174 -1.597 -2.077
C 1.531 -1.309 -1.245
H 0.339 2.584 -0.291
H 2.840 2.317 3.175
C -0.860 -1.161 -0.455
H -0.536 -1.780 0.390
C 0.651 2.055 0.600
H -2.310 -0.168 1.732
H -2.948 1.131 0.699
H 0.319 -0.908 -3.712
H -1.133 0.928 -0.844
C 0.047 0.839 0.916
C -2.297 -1.577 -0.732
H -1.311 -0.622 -3.114
H 0.009 0.472 -2.671

SMILES: CC(C)[C@@H]1C(=O)OC[C@H]1c1ccccc1

26
C8H15NOS
H -1.385 -0.420 -0.672
H -0.642 -1.033 2.859
H -2.571 0.121 -2.458
H 0.031 1.740 0.407
H -1.609 1.013 -3.654
H 1.132 -1.965 1.421
H 2.514 -0.044 0.347
C 0.531 0.642 2.176
H 1.826 0.796 -1.034
S -0.166 1.810 3.379
C -0.395 -0.541 1.919
H 1.434 0.278 2.676
N -0.497 -0.509 -1.130
H -1.204 2.190 2.623
H 1.601 2.150 1.071
C 0.678 -0.885 -0.358
C 0.244 -1.537 0.950
H 1.231 -1.601 -0.965
H -0.437 -2.364 0.746
H -1.942 -0.695 -3.902
C -1.731 0.059 -3.147
C 0.929 1.318 0.869
C -0.429 -0.296 -2.469
H -1.339 -0.158 1.516
C 1.578 0.321 -0.086
O 0.617 -0.390 -3.089

SMILES: CC(=O)N[C@H]1CC[C@@H](S)CC1

17
C7H10
C -0.275 0.479 0.932
C 1.314 -1.222 1.672
H -0.933 1.293 1.218
H -0.368 2.214 -1.182
H -1.970 -1.132 -0.489
H 0.470 -0.680 -0.666
H 1.292 1.649 -0.984
H 2.760 -2.944 1.367
C -0.219 0.155 -0.527
H -1.573 -0.495 -2.089
C 0.412 -0.141 1.902
C 2.086 -2.138 1.515
H 0.339 1.129 -2.379
C -1.603 -0.259 -1.025
H 0.296 0.177 2.929
H -2.319 0.553 -0.882
C 0.296 1.358 -1.314

SMILES: C#C/C=C\C(C)C